Computed geometry and vibrations (isolated molecules, Å, at the energy minimum):

c1ccc2c3c(ccc2c1)CC3, C12H10:

22
c1ccc2c3c(ccc2c1)CC3 C12H10
H 1.2955 3.2059 -0.2799
C -0.9418 -2.3918 0.2923
C -0.5030 -2.4283 1.8034
H 1.4242 2.0183 1.8294
C -0.5013 0.1904 -1.9377
H -1.3287 -2.5027 2.5093
H 0.9923 0.0315 3.2373
H -0.4482 -3.1284 -0.3402
H -0.5268 1.3825 -3.7027
C -0.3460 -0.9986 0.2618
C -0.1237 0.1092 -0.5771
H -2.0180 -2.4469 0.1338
H -1.0011 -0.6535 -2.3944
C 0.7944 2.3644 -0.7406
H 0.6211 3.3075 -2.6412
C -0.2358 1.3237 -2.6634
C 0.0370 -1.0284 1.5761
H 0.2408 -3.1877 2.0389
C 0.4177 2.4202 -2.0586
C 0.5367 1.2115 0.0417
C 0.9262 1.1525 1.4116
C 0.6886 0.0487 2.2000

Vibrational wavenumbers, cm⁻¹: 117, 148, 213, 245, 253, 410, 442, 488, 490, 512, 518, 627, 638, 698, 744, 774, 778, 788, 827, 869, 879, 902, 965, 976, 996, 997, 1039, 1045, 1054, 1093, 1153, 1165, 1168, 1186, 1211, 1224, 1231, 1280, 1288, 1377, 1396, 1425, 1470, 1474, 1487, 1495, 1559, 1617, 1636, 1680, 3059, 3065, 3108, 3122, 3170, 3173, 3178, 3193, 3197, 3205
Zero-point energy: 113.7 kcal/mol
Entropy at 298.15 K (vibrations below 60 cm^-1 counted as 60): 379.8 J/(mol K)
Rotational constants (GHz): 2.054, 0.806, 0.583

c1ccc2c3c(ccc2c1)CCCC3, C14H14:

28
c1ccc2c3c(ccc2c1)CCCC3 C14H14
H 3.3825 -0.6040 0.1974
H 3.7906 1.4337 -1.2684
H 1.6312 1.1738 -2.5492
C 0.3646 1.6154 -0.8676
C -1.2598 -1.3774 0.9154
H -2.6457 -2.7271 1.8608
C -2.5342 -1.7531 1.4020
C -3.4390 0.3608 0.7005
H 2.8470 1.7790 0.1753
C 1.6787 1.7561 -1.6249
H -0.2771 -3.2098 1.5027
H -4.5764 -1.2015 1.6701
H -2.1089 1.7256 -0.2288
C 1.2675 -0.5911 -0.0520
C 0.2007 0.2698 -0.2003
C -1.0861 -0.1096 0.3022
H 1.9310 -2.5129 0.6681
C -2.2130 0.7477 0.2172
H 0.2980 2.3985 -0.1051
H -0.4684 1.7848 -1.5515
C -3.6066 -0.9051 1.2966
C 2.6555 -0.2431 -0.5324
H 1.8279 2.7978 -1.9098
H 2.8557 -0.7889 -1.4601
C 1.0773 -1.8542 0.5667
C -0.1448 -2.2442 1.0323
H -4.2823 1.0328 0.6226
C 2.8343 1.2463 -0.7797

Vibrational wavenumbers, cm⁻¹: 82, 100, 157, 210, 233, 294, 315, 392, 417, 439, 442, 493, 520, 536, 542, 615, 646, 684, 730, 752, 782, 818, 846, 859, 872, 881, 902, 928, 968, 981, 993, 996, 1006, 1048, 1093, 1104, 1108, 1157, 1161, 1169, 1194, 1205, 1226, 1239, 1281, 1288, 1301, 1336, 1374, 1382, 1392, 1396, 1414, 1427, 1465, 1479, 1486, 1497, 1506, 1510, 1552, 1623, 1645, 1671, 3011, 3013, 3025, 3030, 3066, 3069, 3084, 3087, 3164, 3173, 3184, 3185, 3201, 3211
Zero-point energy: 151.1 kcal/mol
Entropy at 298.15 K (vibrations below 60 cm^-1 counted as 60): 417.2 J/(mol K)
Rotational constants (GHz): 1.515, 0.527, 0.398

c1ccc2c3c(ccc2c1)CCN3, C12H11N:

24
c1ccc2c3c(ccc2c1)CCN3 C12H11N
H 3.3703 -0.6844 -0.6146
C -2.3039 1.4382 1.0368
N 1.4532 -0.5299 -1.5154
C 0.8498 -1.3047 0.5587
C -1.2461 0.5067 0.8861
H -1.5834 -0.4891 2.7700
H -2.9029 1.3998 1.9375
C -1.7955 2.4121 -1.1128
C -0.7623 1.5275 -1.2911
C -0.9694 -0.4666 1.8797
C -2.5725 2.3682 0.0657
H 3.0166 -1.9246 -1.8347
C 0.0590 -1.3653 1.7162
C 2.5910 -1.3315 -1.0295
H 1.5867 -3.1228 -0.3087
H 2.7036 -2.4258 0.8677
H -2.0211 3.1422 -1.8771
H 0.2622 -2.1078 2.4764
H -3.3850 3.0687 0.1970
H 1.7164 0.3266 -1.9779
C 0.5953 -0.3699 -0.4189
C -0.4606 0.5636 -0.2990
H -0.1812 1.5539 -2.2034
C 1.9798 -2.1850 0.0917

Vibrational wavenumbers, cm⁻¹: 110, 127, 189, 237, 250, 289, 425, 428, 464, 493, 513, 555, 585, 611, 662, 688, 726, 747, 781, 805, 813, 873, 884, 899, 954, 961, 969, 975, 993, 1041, 1060, 1082, 1101, 1159, 1171, 1187, 1199, 1223, 1232, 1278, 1299, 1324, 1336, 1379, 1408, 1411, 1457, 1482, 1492, 1502, 1526, 1565, 1625, 1638, 1679, 3008, 3034, 3104, 3114, 3173, 3175, 3178, 3192, 3193, 3205, 3575
Zero-point energy: 125.5 kcal/mol
Entropy at 298.15 K (vibrations below 60 cm^-1 counted as 60): 394.9 J/(mol K)
Rotational constants (GHz): 1.772, 0.662, 0.487